**Computed torsional energies (isolated molecules, the rest relaxed at each angle, atoms numbered as in the SMILES, hydrogens last, ±0.4 kJ/mol)**

C=CCC(C)(C)C

C1-C2-C3-C4 angle (degrees),torsional energy (kJ/mol)
-150,5
-120,0
-90,3
-60,14
-30,18
0,15
30,18
60,14
90,3
120,0
150,5
180,10

CP(C)[C@@H]1COC(=O)[C@@H]1c1ccco1

C1-P2-C4-C5 angle (degrees),torsional energy (kJ/mol)
-150,4
-120,13
-90,9
-60,2
-30,10
0,26
30,21
60,7
90,9
120,16
150,12
180,0

C/N=N/CN

N2-N3-C4-N5 angle (degrees),torsional energy (kJ/mol)
-150,4
-120,2
-90,4
-60,8
-30,3
0,0
30,3
60,8
90,4
120,2
150,4
180,6

CC(=O)Oc1ccn[nH]1

C2-O4-C5-C6 angle (degrees),torsional energy (kJ/mol)
-150,3
-120,9
-90,11
-60,10
-30,7
0,6
30,7
60,10
90,11
120,9
150,3
180,0